**Acidities of CC(=O)Nc1cc(C=O)cc(-c2ccccc2)c1, calculated (gas phase, 298.15 K, ±3 kJ/mol)**

ion formed                            atom  deprotonation enthalpy (kJ/mol)
CC(=O)[N-]c1cc(C=O)cc(-c2ccccc2)c1    N     1419
[CH2-]C(=O)Nc1cc(C=O)cc(-c2ccccc2)c1  C     1504